## Electron affinities of radicals (computed, gas phase, 298.15 K, from a machine-learned potential, ±0.02 eV)

radical: anion | electron affinity (eV)
[CH2]C(=O)OCC(C)C(=O)N=[N+]=[N-]: [CH2-]C(=O)OCC(C)C(=O)N=[N+]=[N-] | 2.034
C[C](COC(C)=O)C(=O)N=[N+]=[N-]: CC(=O)OC[C-](C)C(=O)N=[N+]=[N-] | 2.435
[CH2]C(=O)OCC(C)C(=O)O: [CH2-]C(=O)OCC(C)C(=O)O | 2.609
C[C](COC(C)=O)C(=O)O: CC(=O)OC[C-](C)C(=O)O | 2.043
CC(=O)OCC(C)C([O])=O: CC(=O)OCC(C)C(=O)[O-] | 3.630
[CH2]C(=O)OCC(C)C(=O)OO: [CH2-]C(=O)OCC(C)C(=O)OO | 2.296
C[C](COC(C)=O)C(=O)OO: CC(=O)OC[C-](C)C(=O)OO | 2.452
CC(=O)OCC(C)C(=O)O[O]: CC(=O)OCC(C)C(=O)O[O-] | 2.669